# Bond lengths and angles (computed, isolated molecules, atoms numbered as in the SMILES, hydrogens last)

## CS[C@@H]1C[C@H](N(C)c2ccno2)CC[C@@H]1C(N)=O

bond     length (Å)
C1-S2    1.805
S2-C3    1.820
C3-C4    1.524
C4-C5    1.527
C5-N6    1.467
N6-C7    1.453
N6-C8    1.363
C8:C9    1.370
C9:C10   1.414
C10:N11  1.306
N11:O12  1.414
C5-C13   1.526
C13-C14  1.525
C14-C15  1.536
C15-C16  1.519
C16-N17  1.359
C16=O18  1.221
C15-C3   1.538
O12:C8   1.342
C1-H19   1.088
C1-H20   1.086
C1-H21   1.087
C3-H22   1.094
C4-H23   1.089
C4-H24   1.091
C5-H25   1.090
C7-H26   1.094
C7-H27   1.085
C7-H28   1.089
C9-H29   1.073
C10-H30  1.078
C13-H31  1.092
C13-H32  1.089
C14-H33  1.091
C14-H34  1.094
C15-H35  1.092
N17-H36  1.002
N17-H37  1.005

angle      value (degrees)
C1-S2-C3   103.5
S2-C3-C4   113.7
S2-C3-C15  113.2
C4-C3-C15  112.6
C3-C4-C5   110.0
C4-C5-N6   110.5
C4-C5-C13  111.6
N6-C5-C13  112.1
C5-N6-C7   118.0
C5-N6-C8   118.1
C7-N6-C8   114.0
N6-C8-C9   132.0
N6-C8-O12  117.7
C9-C8-O12  110.2

## CS[C@@H]1C[C@H](N(C)c2ccno2)CC[C@H]1C(N)=O

bond     length (Å)
C1-S2    1.805
S2-C3    1.820
C3-C4    1.526
C4-C5    1.529
C5-N6    1.468
N6-C7    1.452
N6-C8    1.366
C8:C9    1.369
C9:C10   1.415
C10:N11  1.305
N11:O12  1.413
C5-C13   1.521
C13-C14  1.524
C14-C15  1.530
C15-C16  1.518
C16-N17  1.361
C16=O18  1.218
C15-C3   1.534
O12:C8   1.342
C1-H19   1.087
C1-H20   1.086
C1-H21   1.087
C3-H22   1.093
C4-H23   1.091
C4-H24   1.095
C5-H25   1.090
C7-H26   1.088
C7-H27   1.095
C7-H28   1.085
C9-H29   1.073
C10-H30  1.078
C13-H31  1.090
C13-H32  1.093
C14-H33  1.091
C14-H34  1.091
C15-H35  1.095
N17-H36  1.003
N17-H37  1.005

angle      value (degrees)
C1-S2-C3   101.2
S2-C3-C4   108.5
S2-C3-C15  112.4
C4-C3-C15  110.5
C3-C4-C5   111.3
C4-C5-N6   112.1
C4-C5-C13  111.1
N6-C5-C13  112.0
C5-N6-C7   118.2
C5-N6-C8   117.2
C7-N6-C8   113.7
N6-C8-C9   132.3
N6-C8-O12  117.5
C9-C8-O12  110.2

## CS[C@@H]1C[C@@H](N)[C@@H](N(C)C)[C@@H]([Si](C)(C)C)N1

bond      length (Å)
C1-S2     1.799
S2-C3     1.849
C3-C4     1.522
C4-C5     1.526
C5-N6     1.463
C5-C7     1.546
C7-N8     1.463
N8-C9     1.452
N8-C10    1.454
C7-C11    1.536
C11-Si12  1.893
Si12-C13  1.866
Si12-C14  1.867
Si12-C15  1.879
C11-N16   1.469
N16-C3    1.441
C1-H17    1.089
C1-H18    1.087
C1-H19    1.090
C3-H20    1.091
C4-H21    1.093
C4-H22    1.089
C5-H23    1.099
N6-H24    1.013
N6-H25    1.013
C7-H26    1.095
C9-H27    1.090
C9-H28    1.096
C9-H29    1.092
C10-H30   1.097
C10-H31   1.086
C10-H32   1.092
C11-H33   1.105
C13-H34   1.092
C13-H35   1.089
C13-H36   1.091
C14-H37   1.091
C14-H38   1.092
C14-H39   1.090
C15-H40   1.092
C15-H41   1.093
C15-H42   1.091
N16-H43   1.011

angle      value (degrees)
C1-S2-C3   98.4
S2-C3-C4   108.2
S2-C3-N16  115.9
C4-C3-N16  109.0
C3-C4-C5   112.1
C4-C5-N6   108.6
C4-C5-C7   113.6
N6-C5-C7   111.4
C5-C7-N8   119.6
C5-C7-C11  108.6
N8-C7-C11  111.9
C7-N8-C9   114.8
C7-N8-C10  117.6
C9-N8-C10  110.2